Enthalpies of homolysis (calculated, isolated molecules, 298.15 K, from a machine-learned potential, ±1.9 kJ/mol)

C=CCOC=CC:

{"bond": "C-O", "radicals_formed": "[CH2]C=C + CC=C[O]", "enthalpy_of_homolysis_kj_per_mol": 193}
{"bond": "C-H", "radicals_formed": "C=C[CH]OC=CC + [H]", "enthalpy_of_homolysis_kj_per_mol": 344}
{"bond": "C-H", "radicals_formed": "[CH2]C=COCC=C + [H]", "enthalpy_of_homolysis_kj_per_mol": 359}
{"bond": "C-C", "radicals_formed": "[CH]=C + [CH2]OC=CC", "enthalpy_of_homolysis_kj_per_mol": 409}
{"bond": "C-O", "radicals_formed": "C=CC[O] + [CH]=CC", "enthalpy_of_homolysis_kj_per_mol": 419}
{"bond": "C-C", "radicals_formed": "[CH]=COCC=C + [CH3]", "enthalpy_of_homolysis_kj_per_mol": 426}
{"bond": "C-H", "radicals_formed": "C=[C]COC=CC + [H]", "enthalpy_of_homolysis_kj_per_mol": 457}
{"bond": "C-H", "radicals_formed": "C=CCO[C]=CC + [H]", "enthalpy_of_homolysis_kj_per_mol": 458}
{"bond": "C-H", "radicals_formed": "C=CCOC=[C]C + [H]", "enthalpy_of_homolysis_kj_per_mol": 458}
{"bond": "C-H", "radicals_formed": "[CH]=CCOC=CC + [H]", "enthalpy_of_homolysis_kj_per_mol": 467}

C=CCOC=CC(F)F:

{"bond": "C-O", "radicals_formed": "[CH2]C=C + [O]C=CC(F)F", "enthalpy_of_homolysis_kj_per_mol": 219}
{"bond": "C-H", "radicals_formed": "C=C[CH]OC=CC(F)F + [H]", "enthalpy_of_homolysis_kj_per_mol": 348}
{"bond": "C-H", "radicals_formed": "C=CCOC=C[C](F)F + [H]", "enthalpy_of_homolysis_kj_per_mol": 395}
{"bond": "C-C", "radicals_formed": "[CH]=C + [CH2]OC=CC(F)F", "enthalpy_of_homolysis_kj_per_mol": 413}
{"bond": "C-O", "radicals_formed": "C=CC[O] + [CH]=CC(F)F", "enthalpy_of_homolysis_kj_per_mol": 427}
{"bond": "C-C", "radicals_formed": "[CH]=COCC=C + F[CH]F", "enthalpy_of_homolysis_kj_per_mol": 446}
{"bond": "C-F", "radicals_formed": "C=CCOC=C[CH]F + [F]", "enthalpy_of_homolysis_kj_per_mol": 446}
{"bond": "C-H", "radicals_formed": "C=[C]COC=CC(F)F + [H]", "enthalpy_of_homolysis_kj_per_mol": 456}
{"bond": "C-H", "radicals_formed": "C=CCO[C]=CC(F)F + [H]", "enthalpy_of_homolysis_kj_per_mol": 459}
{"bond": "C-H", "radicals_formed": "[CH]=CCOC=CC(F)F + [H]", "enthalpy_of_homolysis_kj_per_mol": 465}
{"bond": "C-H", "radicals_formed": "C=CCOC=[C]C(F)F + [H]", "enthalpy_of_homolysis_kj_per_mol": 478}

C=CCOC=CCC:

{"bond": "C-O", "radicals_formed": "[CH2]C=C + CCC=C[O]", "enthalpy_of_homolysis_kj_per_mol": 196}
{"bond": "C-C", "radicals_formed": "[CH2]C=COCC=C + [CH3]", "enthalpy_of_homolysis_kj_per_mol": 309}
{"bond": "C-H", "radicals_formed": "C=C[CH]OC=CCC + [H]", "enthalpy_of_homolysis_kj_per_mol": 342}
{"bond": "C-H", "radicals_formed": "C=CCOC=C[CH]C + [H]", "enthalpy_of_homolysis_kj_per_mol": 355}
{"bond": "C-C", "radicals_formed": "[CH]=C + [CH2]OC=CCC", "enthalpy_of_homolysis_kj_per_mol": 411}
{"bond": "C-O", "radicals_formed": "C=CC[O] + [CH]=CCC", "enthalpy_of_homolysis_kj_per_mol": 421}
{"bond": "C-C", "radicals_formed": "[CH]=COCC=C + [CH2]C", "enthalpy_of_homolysis_kj_per_mol": 421}
{"bond": "C-H", "radicals_formed": "[CH2]CC=COCC=C + [H]", "enthalpy_of_homolysis_kj_per_mol": 425}
{"bond": "C-H", "radicals_formed": "C=[C]COC=CCC + [H]", "enthalpy_of_homolysis_kj_per_mol": 457}
{"bond": "C-H", "radicals_formed": "C=CCOC=[C]CC + [H]", "enthalpy_of_homolysis_kj_per_mol": 459}
{"bond": "C-H", "radicals_formed": "C=CCO[C]=CCC + [H]", "enthalpy_of_homolysis_kj_per_mol": 459}
{"bond": "C-H", "radicals_formed": "[CH]=CCOC=CCC + [H]", "enthalpy_of_homolysis_kj_per_mol": 467}